Bonds broken and formed (computed, gas phase, 298.15 K, bond dissociation enthalpies in kcal/mol, ±0.6 kcal/mol)

O=C(OCCl)c1cccc(CO)c1 + hydrogen chloride, Cl → O=C(OC(Cl)Cl)c1cccc(CO)c1 + hydrogen, [H][H]; broken C-H in O=C(OCCl)c1cccc(CO)c1 98.7, Cl-H in hydrogen chloride, Cl 103.0; formed C-Cl in O=C(OC(Cl)Cl)c1cccc(CO)c1 78.5, H-H in hydrogen, [H][H] 104.1; ΔH 201.7 - 182.6 = 19.1 kcal/mol